# Bond lengths and angles of CN(C)c1cnc(P(C)C)nc1CC[C@@H]1CC[C@@H](C=O)C1, calculated (isolated molecules, atoms numbered as in the SMILES, hydrogens last)

bond	length (Å)
C1-N2	1.458
N2-C3	1.453
N2-C4	1.414
C4:C5	1.391
C5:N6	1.337
N6:C7	1.333
C7-P8	1.833
P8-C9	1.837
P8-C10	1.831
C7:N11	1.339
N11:C12	1.332
C12-C13	1.503
C13-C14	1.532
C14-C15	1.519
C15-C16	1.527
C16-C17	1.536
C17-C18	1.559
C18-C19	1.507
C19=O20	1.208
C18-C21	1.528
C12:C4	1.406
C21-C15	1.529

angle	value (degrees)
C1-N2-C3	111.0
C1-N2-C4	112.8
C3-N2-C4	115.2
N2-C4-C5	123.6
N2-C4-C12	120.5
C5-C4-C12	115.9
C4-C5-N6	123.3
C5-N6-C7	116.2
N6-C7-P8	118.9
N6-C7-N11	125.4
P8-C7-N11	115.7
C7-P8-C9	98.6
C7-P8-C10	99.9
C9-P8-C10	100.4